# Enthalpies of homolysis (computed, gas phase, 298.15 K, ±0.6 kcal/mol)

## CC(C)c1cc2cccc(Br)c2[nH]1

bond: radicals formed | enthalpy of homolysis (kcal/mol)
- C-H: CC(C)c1[c]c2cccc(Br)c2[nH]1 + hydrogen atom, [H] | 119.6
- C-H: CC(C)c1cc2cc[c]c(Br)c2[nH]1 + hydrogen atom, [H] | 114.3
- C-H: CC(C)c1cc2[c]ccc(Br)c2[nH]1 + hydrogen atom, [H] | 112.7
- C-H: CC(C)c1cc2c[c]cc(Br)c2[nH]1 + hydrogen atom, [H] | 112.3
- C-C: isopropyl radical, C[CH]C + Brc1cccc2c[c][nH]c12 | 108.6
- C-H: [CH2]C(C)c1cc2cccc(Br)c2[nH]1 + hydrogen atom, [H] | 101.0
- N-H: CC(C)C1=Cc2cccc(Br)c2[N]1 + hydrogen atom, [H] | 92.8
- C-Br: CC(C)c1cc2ccc[c]c2[nH]1 + bromine atom, [Br] | 83.7
- C-H: C[C](C)c1cc2cccc(Br)c2[nH]1 + hydrogen atom, [H] | 82.6
- C-C: methyl radical, [CH3] + C[CH]c1cc2cccc(Br)c2[nH]1 | 73.5

## CC(C)c1cc2cccc(C(=O)O)c2[nH]1

- C-H: CC(C)c1[c]c2cccc(C(=O)O)c2[nH]1 + hydrogen atom, [H] | 120.0
- C-H: CC(C)c1cc2cc[c]c(C(=O)O)c2[nH]1 + hydrogen atom, [H] | 114.0
- C-H: CC(C)c1cc2c[c]cc(C(=O)O)c2[nH]1 + hydrogen atom, [H] | 113.3
- C-H: CC(C)c1cc2[c]ccc(C(=O)O)c2[nH]1 + hydrogen atom, [H] | 112.8
- C-C: CC(C)c1cc2ccc[c]c2[nH]1 + O=[C]O | 112.7
- O-H: CC(C)c1cc2cccc(C([O])=O)c2[nH]1 + hydrogen atom, [H] | 110.8
- C-O: CC(C)c1cc2cccc([C]=O)c2[nH]1 + hydroxyl radical, [OH] | 110.0
- C-C: isopropyl radical, C[CH]C + O=C(O)c1cccc2c[c][nH]c12 | 109.4
- C-H: [CH2]C(C)c1cc2cccc(C(=O)O)c2[nH]1 + hydrogen atom, [H] | 101.8
- N-H: CC(C)C1=Cc2cccc(C(=O)O)c2[N]1 + hydrogen atom, [H] | 100.0
- C-H: C[C](C)c1cc2cccc(C(=O)O)c2[nH]1 + hydrogen atom, [H] | 83.1
- C-C: methyl radical, [CH3] + C[CH]c1cc2cccc(C(=O)O)c2[nH]1 | 74.1